Computed forces (±0.009 eV/Å), one bond to hydrogen stretched or pressed. Atoms in the order of the SMILES, hydrogens last

| molecule | bond | relaxed length (Å) | length (Å) | force on H, away from its neighbour (eV/Å) | energy above the relaxed shape (eV) |
| --- | --- | --- | --- | --- | --- |
| O[C@@H](CF)[C@@H](O)c1ccco1 | O6–H17 | 0.962 | 0.846 | 8.939 | 0.451 |
| CC(=O)/C=C\[C@@H](O)c1ccc(Cl)cc1 | C10–H23 | 1.080 | 0.994 | 3.923 | 0.156 |
| CC(=O)N/C=C\c1cccc(NC(C)=O)c1 | C5–H21 | 1.080 | 1.403 | -4.919 | 1.065 |
| COCc1ccc(NC(C)=O)[nH]1 | C10–H23 | 1.088 | 1.196 | -2.666 | 0.160 |